Electron affinities of radicals (computed, gas phase, 298.15 K, ±0.02 eV)

radical: anion; electron affinity (eV)
CC1C[CH]C(=O)C(S)C1: CC1C[CH-]C(=O)C(S)C1; 1.977
CC1CCC(=O)[C](S)C1: CC1CCC(=O)[C-](S)C1; 1.640
CC1CCC(=O)C([S])C1: CC1CCC(=O)C([S-])C1; 2.573
CCC1C[CH]C(=O)CC1: CCC1C[CH-]C(=O)CC1; 1.582
CO[C]1CCCCC1=O: CO[C-]1CCCCC1=O; 1.324
COC1CCC[CH]C1=O: COC1CCC[CH-]C1=O; 1.763
CSC1C[CH]C(=O)CC1: CSC1C[CH-]C(=O)CC1; 1.801
CS[C]1CCCCC1=O: CS[C-]1CCCCC1=O; 1.699
CSC1CCC[CH]C1=O: CSC1CCC[CH-]C1=O; 1.792
N#C[C]1CCC(=O)CC1: N#C[C-]1CCC(=O)CC1; 1.713
N#CC1C[CH]C(=O)CC1: N#CC1C[CH-]C(=O)CC1; 2.120